Isomers, calculated (gas phase, 298.15 K)

C6H10ClN (±0.008 eV)

isomer,relative enthalpy (eV)
CC(C)/N=C/C=C/Cl,0.000
CC(C)/N=C/C=C\Cl,0.005
CC(C)/N=C\C=C\Cl,0.161
CC(C)/N=C\C=C/Cl,0.192

C6H12BClO4 (±0.02 eV)

isomer,relative enthalpy (eV)
C[C@H](CCCl)OC(=O)CB(O)O,0.000
CO[C@H]1O[C@H](Cl)CC[C@@H]1B(O)O,0.940

C9H21NSSi (±0.01 eV)

isomer,relative enthalpy (eV)
C[Si](C)(C)[C@H]1SCCC[C@H]1CN,0.000
C[Si](C)(C)[C@H]1SCCC[C@@H]1CN,0.002

C7H13NO2S (±0.02 eV)

isomer,relative enthalpy (eV)
C[C@H]1OSCCC[C@@H]1C(N)=O,0.000
NS(=O)(=O)[C@H]1CCC[C@H]2C[C@H]21,0.627
C=C(C)CNC(=O)C[S@](C)=O,0.686
CO[C@]1(/C(C)=N/O)CCCS1,1.829

C7H9NO2 (±0.02 eV)

isomer,relative enthalpy (eV)
C#CC/C(CC(=O)O)=N\C,0.000
Nc1ccc(COO)cc1,0.871

C10H14O3 (±0.01 eV)

isomer,relative enthalpy (eV)
COC(=O)[C@@H]1C=C[C@H](CCO)C=C1,0.000
COC(=O)[C@@H]1C=C[C@@H](CCO)C=C1,0.119

C14H26N2 (±0.011 eV)

isomer,relative enthalpy (eV)
C1CN[C@H]2CCC[C@H]3CNCC[C@@H]3C[C@@H]2C1,0.000
C1CN[C@H]2CCC[C@H]3CNCC[C@H]3C[C@H]2C1,0.003
C1CN[C@H]2CCC[C@H]3CNCC[C@H]3C[C@@H]2C1,0.038
C1CN[C@H]2CCC[C@H]3CNCC[C@@H]3C[C@H]2C1,0.204

C7H10O3 (±0.009 eV)

isomer,relative enthalpy (eV)
C=C/C(O)=C/C(=O)COC,0.000
C=C/C(O)=C\C(=O)COC,0.444